Electron affinities of radicals, calculated (isolated molecules, 298.15 K, ±3 kJ/mol)

radical	anion	electron affinity (kJ/mol)
Cc1cccnc1C[NH]	Cc1cccnc1C[NH-]	102.8
C=C[C]1C(=O)OCC1CCO	C=C[C-]1C(=O)OCC1CCO	175.4
C=CS(=O)(=O)[CH]CC(C)C	C=CS(=O)(=O)[CH-]CC(C)C	207.4
C[N]C(COc1cnno1)C(=O)Oc1nnc(Br)[nH]1	C[N-]C(COc1cnno1)C(=O)Oc1nnc(Br)[nH]1	226.5
C=CC1C(=O)OCC1CC[O]	C=CC1C(=O)OCC1CC[O-]	242.0
C#CCC1(C(=O)OC(Cl)O[CH]S(C)(=O)=O)CCCO1	C#CCC1(C(=O)OC(Cl)O[CH-]S(C)(=O)=O)CCCO1	244.4
CN[C](COc1cnno1)C(=O)Oc1nnc(Br)[nH]1	CN[C-](COc1cnno1)C(=O)Oc1nnc(Br)[nH]1	271.7
C#CCC1(C(=O)OC(Cl)OCS([CH2])(=O)=O)CCCO1	C#CCC1(C(=O)OC(Cl)OCS([CH2-])(=O)=O)CCCO1	275.0
[C]#CCC1(C(=O)OC(Cl)OCS(C)(=O)=O)CCCO1	[C-]#CCC1(C(=O)OC(Cl)OCS(C)(=O)=O)CCCO1	383.8
CNC(COc1cnno1)C(=O)OC1=NN=C(Br)[N]1	CNC(COc1cnno1)C(=O)Oc1nnc(Br)[n-]1	394.9